Computed isomers (isolated molecules, 298.15 K)

**C16H28N2O2S (±0.013 eV)**

{"isomer": "CC(C)[C@@H]1CN[C@@H](NC(=O)[C@@H]2CC[C@@H]3CCC[C@@H]3O2)SC1", "delta_h_relative_to_the_lowest_isomer_listed_ev": 0.000}
{"isomer": "CC(C)[C@@H]1CN[C@@H](NC(=O)[C@H]2CC[C@H]3CCC[C@H]3O2)SC1", "delta_h_relative_to_the_lowest_isomer_listed_ev": 0.031}
{"isomer": "CC(C)[C@@H]1CN[C@@H](NC(=O)[C@@H]2CC[C@H]3CCC[C@@H]3O2)SC1", "delta_h_relative_to_the_lowest_isomer_listed_ev": 0.104}
{"isomer": "CC(C)[C@@H]1CN[C@@H](NC(=O)[C@H]2CC[C@H]3CCC[C@@H]3O2)SC1", "delta_h_relative_to_the_lowest_isomer_listed_ev": 0.240}

**C4H4F2O (±0.007 eV)**

{"isomer": "O=C(/C=C/F)CF", "delta_h_relative_to_the_lowest_isomer_listed_ev": 0.000}
{"isomer": "O=C(/C=C\\F)CF", "delta_h_relative_to_the_lowest_isomer_listed_ev": 0.122}

**C7H13NO4Si (±0.02 eV)**

{"isomer": "C[Si](C)(C)/C=N/OC(=O)CC(=O)O", "delta_h_relative_to_the_lowest_isomer_listed_ev": 0.000}
{"isomer": "C[Si](C)(C)[C@@H]1C(=O)OC[C@H]1[N+](=O)[O-]", "delta_h_relative_to_the_lowest_isomer_listed_ev": 1.309}
{"isomer": "C[Si](C)(C)CC(=O)C(=O)C[N+](=O)[O-]", "delta_h_relative_to_the_lowest_isomer_listed_ev": 1.908}
{"isomer": "C[Si](C)(C)/C(O)=C/C(=O)C[N+](=O)[O-]", "delta_h_relative_to_the_lowest_isomer_listed_ev": 2.006}
{"isomer": "C[Si](C)(C)C(=O)CCC(=O)[N+](=O)[O-]", "delta_h_relative_to_the_lowest_isomer_listed_ev": 2.222}
{"isomer": "C[Si](C)(C)COC(=O)/C=C/[N+](=O)[O-]", "delta_h_relative_to_the_lowest_isomer_listed_ev": 2.301}

**C7H15NO3 (±0.009 eV)**

{"isomer": "CC(=O)CC[C@@H](O)[C@H](O)CN", "delta_h_relative_to_the_lowest_isomer_listed_ev": 0.000}
{"isomer": "CC(=O)CC[C@@H](O)[C@@H](O)CN", "delta_h_relative_to_the_lowest_isomer_listed_ev": 0.058}

**C5H11FN2 (±0.016 eV)**

{"isomer": "NC[C@@H]1CCN[C@H]1F", "delta_h_relative_to_the_lowest_isomer_listed_ev": 0.000}
{"isomer": "CN(C)/C=N/CCF", "delta_h_relative_to_the_lowest_isomer_listed_ev": 0.713}
{"isomer": "C/N=C(\\CF)N(C)C", "delta_h_relative_to_the_lowest_isomer_listed_ev": 1.013}
{"isomer": "CN(C)C/N=C/CF", "delta_h_relative_to_the_lowest_isomer_listed_ev": 1.249}
{"isomer": "CN(C)[C@@H]1C[N@@]1CF", "delta_h_relative_to_the_lowest_isomer_listed_ev": 1.693}
{"isomer": "NC1CCN(F)CC1", "delta_h_relative_to_the_lowest_isomer_listed_ev": 1.736}
{"isomer": "CN1CCN(F)CC1", "delta_h_relative_to_the_lowest_isomer_listed_ev": 2.252}
{"isomer": "CN(C)[N@@]1C[C@@H]1CF", "delta_h_relative_to_the_lowest_isomer_listed_ev": 2.396}

**C11H12OS2 (±0.03 eV)**

{"isomer": "C[S@@](=O)/C=C/C=C\\C=C\\c1cccs1", "delta_h_relative_to_the_lowest_isomer_listed_ev": 0.000}
{"isomer": "C=C[C@@H](S/C=C/c1cccs1)[C@H]1CO1", "delta_h_relative_to_the_lowest_isomer_listed_ev": 0.418}

**C9H14O2 (±0.009 eV)**

{"isomer": "C=C[C@@H]1CC[C@@H](OC(C)=O)C1", "delta_h_relative_to_the_lowest_isomer_listed_ev": 0.000}
{"isomer": "C=C[C@@H]1CC[C@H](OC(C)=O)C1", "delta_h_relative_to_the_lowest_isomer_listed_ev": 0.006}

**C12H15F3NP (±0.012 eV)**

{"isomer": "C/N=C(\\Cc1ccc(C(F)(F)F)cc1)P(C)C", "delta_h_relative_to_the_lowest_isomer_listed_ev": 0.000}
{"isomer": "C/N=C(/Cc1ccc(C(F)(F)F)cc1)P(C)C", "delta_h_relative_to_the_lowest_isomer_listed_ev": 0.001}